## Bond strengths (calculated, isolated molecules, 298.15 K, some bonds left out, from a machine-learned potential, ±0.5 kcal/mol)

### Cc1nc(CO)c(Cl)o1

bond: radicals formed | bond dissociation enthalpy (kcal/mol)
C-C: [CH3] + OCc1n[c]oc1Cl | 114.3
C-C: Cc1n[c]c(Cl)o1 + [CH2]O | 108.9
C-O: [CH2]c1nc(C)oc1Cl + [OH] | 81.3
C-Cl: Cc1nc(CO)[c]o1 + [Cl] | 102.0
C-H: [CH2]c1nc(CO)c(Cl)o1 + [H] | 90.4
C-H: Cc1nc([CH]O)c(Cl)o1 + [H] | 82.4
O-H: Cc1nc(C[O])c(Cl)o1 + [H] | 107.1

### [N-]=[N+]=CCC(=O)OCC1CC1

C-C: [CH]=[N+]=[N-] + [CH2]C(=O)OCC1CC1 | 81.2
C-C: [CH2]C=[N+]=[N-] + O=[C]OCC1CC1 | 73.6
C-O: [N-]=[N+]=CC[C]=O + [O]CC1CC1 | 99.3
C-C: [CH2]OC(=O)CC=[N+]=[N-] + [CH]1CC1 | 99.2
C-H: [N-]=[N+]=[C]CC(=O)OCC1CC1 + [H] | 95.8
C-H: [N-]=[N+]=C[CH]C(=O)OCC1CC1 + [H] | 74.9
C-H: [N-]=[N+]=CCC(=O)O[CH]C1CC1 + [H] | 97.2
C-H: [N-]=[N+]=CCC(=O)OC[C]1CC1 + [H] | 107.4
C-H: [N-]=[N+]=CCC(=O)OCC1[CH]C1 + [H] | 109.0

### CC(C)(C)c1ccnc(N)c1

C-C: [CH3] + C[C](C)c1ccnc(N)c1 | 76.7
C-C: C[C](C)C + Nc1c[c]ccn1 | 98.7
C-N: CC(C)(C)c1c[c]ncc1 + [NH2] | 104.8
C-H: [CH2]C(C)(C)c1ccnc(N)c1 + [H] | 102.5
C-H: CC(C)(C)c1[c]cnc(N)c1 + [H] | 113.4
C-H: CC(C)(C)c1c[c]nc(N)c1 + [H] | 107.6
N-H: CC(C)(C)c1ccnc([NH])c1 + [H] | 94.7
C-H: CC(C)(C)c1[c]c(N)ncc1 + [H] | 111.8

### NC1CC(CO)CCC1=O

C-N: [NH2] + O=C1[CH]CC(CO)CC1 | 79.2
C-C: NC1C[CH]CCC1=O + [CH2]O | 86.0
C-O: [CH2]C1CCC(=O)C(N)C1 + [OH] | 94.8
N-H: [NH]C1CC(CO)CCC1=O + [H] | 100.7
C-H: N[C]1CC(CO)CCC1=O + [H] | 75.0
C-H: NC1[CH]C(CO)CCC1=O + [H] | 99.7
C-H: NC1C[C](CO)CCC1=O + [H] | 98.1
C-H: NC1CC([CH]O)CCC1=O + [H] | 95.3
O-H: NC1CC(C[O])CCC1=O + [H] | 104.9
C-H: NC1CC(CO)[CH]CC1=O + [H] | 99.2
C-H: NC1CC(CO)C[CH]C1=O + [H] | 91.8

### CC(=O)C1CC(C)CN1

C-C: [CH3] + CC1CNC([C]=O)C1 | 84.7
C-C: C[C]=O + CC1C[CH]NC1 | 76.5
C-C: CC(=O)C1C[CH]CN1 + [CH3] | 88.3
C-H: [CH2]C(=O)C1CC(C)CN1 + [H] | 96.3
C-H: CC(=O)[C]1CC(C)CN1 + [H] | 74.3
C-H: CC(=O)C1[CH]C(C)CN1 + [H] | 98.1
C-H: C[C]1CNC(C(C)=O)C1 + [H] | 96.9
C-H: [CH2]C1CNC(C(C)=O)C1 + [H] | 101.1
C-H: CC(=O)C1CC(C)[CH]N1 + [H] | 91.5
N-H: CC(=O)C1CC(C)C[N]1 + [H] | 93.2

### N#CCN=CCC1CC1

C-C: [C]#N + [CH2]N=CCC1CC1 | 106.1
C-N: [CH2]C#N + [N]=CCC1CC1 | 65.0
C-C: [CH]=NCC#N + [CH2]C1CC1 | 89.2
C-C: [CH2]C=NCC#N + [CH]1CC1 | 88.1
C-H: N#C[CH]N=CCC1CC1 + [H] | 83.5
C-H: N#CCN=[C]CC1CC1 + [H] | 97.8
C-H: N#CCN=C[CH]C1CC1 + [H] | 84.8
C-H: N#CCN=CC[C]1CC1 + [H] | 106.8
C-H: N#CCN=CCC1[CH]C1 + [H] | 108.9

### CC(=O)OC(N)C(=O)OCBr

C-C: [CH3] + NC(O[C]=O)C(=O)OCBr | 94.2
C-O: C[C]=O + NC([O])C(=O)OCBr | 100.3
C-O: CC([O])=O + N[CH]C(=O)OCBr | 69.3
C-N: CC(=O)O[CH]C(=O)OCBr + [NH2] | 84.3
C-C: CC(=O)O[CH]N + O=[C]OCBr | 87.4
C-O: CC(=O)OC(N)[C]=O + [O]CBr | 95.8
C-O: CC(=O)OC(N)C([O])=O + [CH2]Br | 86.3
C-Br: [CH2]OC(=O)C(N)OC(C)=O + [Br] | 67.2
C-H: [CH2]C(=O)OC(N)C(=O)OCBr + [H] | 98.7
C-H: CC(=O)O[C](N)C(=O)OCBr + [H] | 86.7
N-H: CC(=O)OC([NH])C(=O)OCBr + [H] | 103.4
C-H: CC(=O)OC(N)C(=O)O[CH]Br + [H] | 99.8

### COc1ncc2cncnc2c1[Si](C)(C)CC(F)(F)F

C-O: [CH3] + C[Si](C)(CC(F)(F)F)c1c([O])ncc2cncnc12 | 72.2
C-O: C[O] + C[Si](C)(CC(F)(F)F)c1[c]ncc2cncnc12 | 104.1
C-Si: COc1[c]c2ncncc2cn1 + C[Si](C)CC(F)(F)F | 110.8
C-Si: COc1ncc2cncnc2c1[Si](C)CC(F)(F)F + [CH3] | 92.0
C-Si: COc1ncc2cncnc2c1[Si](C)C + [CH2]C(F)(F)F | 94.8
C-C: [CH2][Si](C)(C)c1c(OC)ncc2cncnc12 + F[C](F)F | 101.1
C-F: COc1ncc2cncnc2c1[Si](C)(C)C[C](F)F + [F] | 126.9
C-H: [CH2]Oc1ncc2cncnc2c1[Si](C)(C)CC(F)(F)F + [H] | 98.7
C-H: COc1n[c]c2cncnc2c1[Si](C)(C)CC(F)(F)F + [H] | 106.4
C-H: COc1ncc2[c]ncnc2c1[Si](C)(C)CC(F)(F)F + [H] | 105.5
C-H: COc1ncc2cn[c]nc2c1[Si](C)(C)CC(F)(F)F + [H] | 108.4
C-H: [CH2][Si](C)(CC(F)(F)F)c1c(OC)ncc2cncnc12 + [H] | 101.2
C-H: COc1ncc2cncnc2c1[Si](C)(C)[CH]C(F)(F)F + [H] | 101.3